Geometry, calculated (gas phase, Å, at the energy minimum)

23
C9H13N
C 0.4112 -0.2645 0.9791
H 2.6526 0.5305 1.9259
H -1.7536 -4.1952 1.4057
C 1.9757 1.3611 1.7442
H 0.8836 -0.0513 -1.9188
N 0.9776 0.9796 0.7613
C 0.0988 2.0883 0.4259
C -1.3956 -3.2527 1.0754
C -1.1107 -0.4158 -1.0410
H 2.5567 2.1965 1.3586
H -0.4680 0.8193 -2.7799
C -0.9304 -1.2908 -2.2506
H -2.0560 0.1105 -0.9835
C -0.9885 -2.1717 0.7162
H -1.7438 -1.3434 -2.9577
C -0.5390 -0.8979 0.2494
H -0.5678 1.8191 -0.3832
H 1.5234 1.6661 2.6965
H 0.8239 -0.8060 1.8232
H -0.3849 -2.2114 -2.1073
C -0.1718 0.0005 -2.1407
H 0.7051 2.9345 0.1073
H -0.4986 2.3947 1.2938

Structure: C#C/C(=C/N(C)C)C1CC1